Isomers (computed, gas phase, 298.15 K)

C10H10OS (±0.2 kcal/mol):

{"isomer": "S/C=C\\C=C/Oc1ccccc1", "relative_enthalpy_kcal_per_mol": 0.0}
{"isomer": "S/C=C/C=C\\Oc1ccccc1", "relative_enthalpy_kcal_per_mol": 0.1}
{"isomer": "S/C=C\\C=C\\Oc1ccccc1", "relative_enthalpy_kcal_per_mol": 0.6}
{"isomer": "S/C=C/C=C/Oc1ccccc1", "relative_enthalpy_kcal_per_mol": 0.8}

C12H10N2O (±0.7 kcal/mol):

{"isomer": "NC(=O)c1cccc(-c2ccccc2)n1", "relative_enthalpy_kcal_per_mol": 0.0}
{"isomer": "NC(=O)c1cc(-c2ccccc2)ccn1", "relative_enthalpy_kcal_per_mol": 0.8}
{"isomer": "NC(=O)c1ccc(-c2ccccc2)cn1", "relative_enthalpy_kcal_per_mol": 1.3}
{"isomer": "NC(=O)c1ccc(-c2ccccc2)nc1", "relative_enthalpy_kcal_per_mol": 4.9}
{"isomer": "NC(=O)c1ccnc(-c2ccccc2)c1", "relative_enthalpy_kcal_per_mol": 5.6}
{"isomer": "NC(=O)c1cncc(-c2ccccc2)c1", "relative_enthalpy_kcal_per_mol": 6.6}
{"isomer": "NC(=O)c1cnccc1-c1ccccc1", "relative_enthalpy_kcal_per_mol": 8.5}
{"isomer": "NC(=O)c1ccncc1-c1ccccc1", "relative_enthalpy_kcal_per_mol": 8.6}
{"isomer": "N#Cc1cc(N)c(Cc2ccccc2)o1", "relative_enthalpy_kcal_per_mol": 40.1}
{"isomer": "CCc1cc(-c2ccc(C#N)cc2)no1", "relative_enthalpy_kcal_per_mol": 50.7}
{"isomer": "N#CCc1cc(Cc2ccccc2)no1", "relative_enthalpy_kcal_per_mol": 56.6}
{"isomer": "CC#Cc1cc(-c2ccc(N)cc2)no1", "relative_enthalpy_kcal_per_mol": 82.0}